**Computed bonds broken and formed (isolated molecules, 298.15 K, bond dissociation enthalpies in kJ/mol, ±2 kJ/mol)**

NCc1cscc1Cl + OO → NCO + Oc1cscc1Cl
Broken: C-C in NCc1cscc1Cl 422.0, O-O in OO 209.5
Formed: C-O in NCO 386.6, C-O in Oc1cscc1Cl 476.6
ΔH = 631.5 - 863.2 = -231.7 kJ/mol

O=[N+]([O-])c1nnc[nH]1 + OO → O + O=[N+]([O-])c1nnc(O)[nH]1
Broken: H-C in O=[N+]([O-])c1nnc[nH]1 501.5, O-O in OO 209.5
Formed: H-O in O 496.4, C-O in O=[N+]([O-])c1nnc(O)[nH]1 510.6
ΔH = 711.0 - 1007.0 = -296.0 kJ/mol